Bonds broken and formed (calculated, gas phase, 298.15 K, bond dissociation enthalpies in kcal/mol, from a machine-learned potential, ±0.6 kcal/mol)

CSCNS(=O)(=O)CC(C)(C)C + ammonia, N -> CC(C)(C)CS(N)(=O)=O + CSCN: ΔH 3.3 kcal/mol
  broken: S-N in CSCNS(=O)(=O)CC(C)(C)C 73.4, N-H in ammonia, N 107.2
  formed: S-N in CC(C)(C)CS(N)(=O)=O 76.7, N-H in CSCN 100.6